**Bond dissociation enthalpy by substituent (calculated, isolated molecules, 298.15 K, machine-learned potential, ±2 kJ/mol)**

substituent: molecule, product, bond dissociation enthalpy (kJ/mol)
carboxy: O=C(O)CCCCCO, O=C(O)CCC[CH]CO + [H], 407
ethynyl: C#CCCCCCO, C#CCCC[CH]CO + [H], 411
cyclopropyl: OCCCCCC1CC1, OC[CH]CCCC1CC1 + [H], 415
nitro: O=[N+]([O-])CCCCCO, O=[N+]([O-])CCC[CH]CO + [H], 416
trifluoromethyl: OCCCCCC(F)(F)F, OC[CH]CCCC(F)(F)F + [H], 419

dimethylamino: COC(=O)c1cscc1N(C)C, COC(=O)c1[c]scc1N(C)C + [H], 494
benzyl: COC(=O)c1cscc1Cc1ccccc1, COC(=O)c1[c]scc1Cc1ccccc1 + [H], 495
isopropyl: COC(=O)c1cscc1C(C)C, COC(=O)c1[c]scc1C(C)C + [H], 495
formyl: COC(=O)c1cscc1C=O, COC(=O)c1[c]scc1C=O + [H], 497
methylsulfonyl: COC(=O)c1cscc1S(C)(=O)=O, COC(=O)c1[c]scc1S(C)(=O)=O + [H], 497